Tautomeric equilibria (computed, isolated molecules, 298.15 K, from a machine-learned potential, ±0.6 kcal/mol)

{"tautomer_a": "COCC(O)=CC(O)Br", "tautomer_b": "COCC(=O)CC(O)Br", "delta_h_a_to_b_kcal_per_mol": -9.5, "delta_g_a_to_b_kcal_per_mol": -9.7}
{"tautomer_a": "COC=C(O)CC(O)Br", "tautomer_b": "COCC(=O)CC(O)Br", "delta_h_a_to_b_kcal_per_mol": -8.3, "delta_g_a_to_b_kcal_per_mol": -8.0}
{"tautomer_a": "COC=C(O)CC(O)C#N", "tautomer_b": "COCC(=O)CC(O)C#N", "delta_h_a_to_b_kcal_per_mol": -8.0, "delta_g_a_to_b_kcal_per_mol": -7.6}
{"tautomer_a": "COCC(O)=CC(O)C#N", "tautomer_b": "COCC(=O)CC(O)C#N", "delta_h_a_to_b_kcal_per_mol": -10.7, "delta_g_a_to_b_kcal_per_mol": -11.9}
{"tautomer_a": "COCC(O)=CC(O)C1CO1", "tautomer_b": "COCC(=O)CC(O)C1CO1", "delta_h_a_to_b_kcal_per_mol": -8.2, "delta_g_a_to_b_kcal_per_mol": -7.8}
{"tautomer_a": "COC=C(O)CC(O)C1CO1", "tautomer_b": "COCC(=O)CC(O)C1CO1", "delta_h_a_to_b_kcal_per_mol": -7.4, "delta_g_a_to_b_kcal_per_mol": -7.0}
{"tautomer_a": "C=C(O)CC(O)COC", "tautomer_b": "COCC(O)CC(C)=O", "delta_h_a_to_b_kcal_per_mol": -10.9, "delta_g_a_to_b_kcal_per_mol": -11.7}
{"tautomer_a": "COCC(O)C=C(C)O", "tautomer_b": "COCC(O)CC(C)=O", "delta_h_a_to_b_kcal_per_mol": -8.2, "delta_g_a_to_b_kcal_per_mol": -9.1}
{"tautomer_a": "COc1ccc(C(O)C=C(O)CCCO)cc1", "tautomer_b": "COc1ccc(C(O)CC(=O)CCCO)cc1", "delta_h_a_to_b_kcal_per_mol": -10.4, "delta_g_a_to_b_kcal_per_mol": -10.2}
{"tautomer_a": "COc1ccc(C(O)CC(O)=CCCO)cc1", "tautomer_b": "COc1ccc(C(O)CC(=O)CCCO)cc1", "delta_h_a_to_b_kcal_per_mol": -7.9, "delta_g_a_to_b_kcal_per_mol": -8.4}
{"tautomer_a": "COc1ccc(C(O)CC(O)=CO)cc1", "tautomer_b": "COc1ccc(C(O)CC(=O)CO)cc1", "delta_h_a_to_b_kcal_per_mol": -7.8, "delta_g_a_to_b_kcal_per_mol": -8.2}
{"tautomer_a": "COc1ccc(C(O)CC(O)C=O)cc1", "tautomer_b": "COc1ccc(C(O)CC(=O)CO)cc1", "delta_h_a_to_b_kcal_per_mol": -4.1, "delta_g_a_to_b_kcal_per_mol": -4.6}
{"tautomer_a": "COc1ccc(C(O)C=C(O)CO)cc1", "tautomer_b": "COc1ccc(C(O)CC(=O)CO)cc1", "delta_h_a_to_b_kcal_per_mol": -11.3, "delta_g_a_to_b_kcal_per_mol": -11.5}
{"tautomer_a": "C=C(O)CC(O)c1ccc(OC)cc1", "tautomer_b": "COc1ccc(C(O)CC(C)=O)cc1", "delta_h_a_to_b_kcal_per_mol": -11.9, "delta_g_a_to_b_kcal_per_mol": -12.6}
{"tautomer_a": "COc1ccc(C(O)C=C(C)O)cc1", "tautomer_b": "COc1ccc(C(O)CC(C)=O)cc1", "delta_h_a_to_b_kcal_per_mol": -9.9, "delta_g_a_to_b_kcal_per_mol": -10.6}
{"tautomer_a": "COc1ccc(C=C(O)CC(O)Cl)cc1", "tautomer_b": "COc1ccc(CC(=O)CC(O)Cl)cc1", "delta_h_a_to_b_kcal_per_mol": -8.1, "delta_g_a_to_b_kcal_per_mol": -8.3}
{"tautomer_a": "COc1ccc(CC(O)=CC(O)Cl)cc1", "tautomer_b": "COc1ccc(CC(=O)CC(O)Cl)cc1", "delta_h_a_to_b_kcal_per_mol": -10.7, "delta_g_a_to_b_kcal_per_mol": -10.4}